Calculated electron affinities of radicals (isolated molecules, 298.15 K, from a machine-learned potential, ±0.5 kcal/mol)

radical: anion | electron affinity (kcal/mol)
N#CN1CCN([NH])CC1: N#CN1CCN([NH-])CC1 | 16.8
C#CC=C=CC[S]: C#CC=C=CC[S-] | 55.0
O=CC1CCCC([S])N1: O=CC1CCCC([S-])N1 | 57.3
[C]#CC=C=CCS: [C-]#CC=C=CCS | 74.7
C=CC(=C)C([O])=O: C=CC(=C)C(=O)[O-] | 81.5
C=C(C)N(C#N)C([O])=O: C=C(C)N(C#N)C(=O)[O-] | 103.6